Enthalpies of isomers of C10H17P (calculated, isolated molecules, 298.15 K, ±0.2 kcal/mol):

| isomer | ΔH relative to the lowest isomer listed (kcal/mol) |
| --- | --- |
| C=C[C@@H]1CCC=C[C@@H]1P(C)C | 0.8 |
| C=C[C@@H]1CCC=C[C@H]1P(C)C | 0.0 |